Conformers, computed (gas phase, atoms numbered as in the SMILES, hydrogens last, ±0.1 kcal/mol)

**CC1(C)C[C@@H]([N+](=O)[O-])CCCc2[nH]cnc21**

conformer  shape              energy above the lowest (kcal/mol)
1          C4-C5-N6-O7 52°    0.00
2          C4-C5-N6-O7 77°    1.79
3          C4-C5-N6-O7 -140°  2.39
4          C4-C5-N6-O7 -132°  5.47
5          C4-C5-N6-O7 -113°  6.71

**CC1(C)C[C@@H]2[C@@H](C#N)S[C@@]21C#Cc1cnc(NO)c(N)c1Br**

conformer  shape                                                                                                  energy above the lowest (kcal/mol)
1          N15-C16-N17-O18 8°; C16-N17-O18-H35 -1°; C16-C19-N20-H36 -169°; hydrogen bond O18-H···N15 1.92 Å       0.00
2          N15-C16-N17-O18 -8°; C16-N17-O18-H35 1°; C16-C19-N20-H36 169°; hydrogen bond O18-H···N15 1.91 Å        0.49
3          N15-C16-N17-O18 7°; C16-N17-O18-H35 0°; C16-C19-N20-H36 -39°; hydrogen bond O18-H···N15 1.92 Å         0.55
4          N15-C16-N17-O18 131°; C16-N17-O18-H35 141°; C16-C19-N20-H36 168°; hydrogen bond N20-H···O18 2.11 Å     0.94
5          N15-C16-N17-O18 -131°; C16-N17-O18-H35 -141°; C16-C19-N20-H36 -167°; hydrogen bond N20-H···O18 2.10 Å  1.35

**CC1(C)C[C@@H]2[C@H](C#N)S[C@]21C#Cc1cnc(NO)c(N)c1Br**

conformer  shape                                                                                               energy above the lowest (kcal/mol)
1          N15-C16-N17-O18 -7°; C16-N17-O18-H35 -1°; C16-C19-N20-H36 169°; hydrogen bond O18-H···N15 1.91 Å    0.00
2          N15-C16-N17-O18 131°; C16-N17-O18-H35 142°; C16-C19-N20-H36 35°; hydrogen bond N20-H···O18 2.10 Å   0.43
3          N15-C16-N17-O18 8°; C16-N17-O18-H35 0°; C16-C19-N20-H36 -40°; hydrogen bond O18-H···N15 1.92 Å      0.55
4          N15-C16-N17-O18 131°; C16-N17-O18-H35 141°; C16-C19-N20-H36 167°; hydrogen bond N20-H···O18 2.11 Å  1.60

**CC1(C)CC[C@@H]([C@@H](Nc2ccccc2)S(C)(=O)=O)[C@@H](C(F)(F)F)C1**

conformer  shape                                                                                                                                                                        energy above the lowest (kcal/mol)
1          C5-C6-C7-N8 -169°; C6-C7-N8-C9 -149°; C7-N8-C9-C10 20°; C6-C7-S15-C16 -166°; C6-C19-C20-F21 84°; C1 on C2 axial; C3 on C2 equatorial; C7 on C6 axial; C20 on C19 equatorial  0.00
2          C5-C6-C7-N8 105°; C6-C7-N8-C9 -142°; C7-N8-C9-C10 -152°; C6-C7-S15-C16 163°; C6-C19-C20-F21 76°; C1 on C2 equatorial; C3 on C2 axial; C7 on C6 axial; C20 on C19 equatorial  2.38
3          C5-C6-C7-N8 69°; C6-C7-N8-C9 -145°; C7-N8-C9-C10 -141°; C6-C7-S15-C16 162°; C6-C19-C20-F21 161°; C1 on C2 equatorial; C3 on C2 axial; C7 on C6 equatorial; C20 on C19 axial  3.18
4          C5-C6-C7-N8 -176°; C6-C7-N8-C9 69°; C7-N8-C9-C10 -73°; C6-C7-S15-C16 -50°; C6-C19-C20-F21 36°; C1 on C2 equatorial; C3 on C2 axial; C7 on C6 equatorial; C20 on C19 axial    5.61
5          C5-C6-C7-N8 -168°; C6-C7-N8-C9 -156°; C7-N8-C9-C10 24°; C6-C7-S15-C16 -165°; C6-C19-C20-F21 50°                                                                              5.65

**CC1(C)CC[C@@H]([C@H](Nc2ccccc2)S(C)(=O)=O)[C@@H](C(F)(F)F)C1**

conformer  shape                                                                                                                                                                        energy above the lowest (kcal/mol)
1          C5-C6-C7-N8 56°; C6-C7-N8-C9 160°; C7-N8-C9-C10 133°; C6-C7-S15-C16 -155°; C6-C19-C20-F21 77°; C1 on C2 equatorial; C3 on C2 axial; C7 on C6 axial; C20 on C19 equatorial    0.00
2          C5-C6-C7-N8 -33°; C6-C7-N8-C9 142°; C7-N8-C9-C10 -42°; C6-C7-S15-C16 -165°; C6-C19-C20-F21 -83°; C1 on C2 equatorial; C3 on C2 axial; C7 on C6 equatorial; C20 on C19 axial  2.66
3          C5-C6-C7-N8 -32°; C6-C7-N8-C9 147°; C7-N8-C9-C10 140°; C6-C7-S15-C16 -163°; C6-C19-C20-F21 -83°; C1 on C2 axial; C3 on C2 equatorial; C7 on C6 equatorial; C20 on C19 axial  2.67
4          C5-C6-C7-N8 54°; C6-C7-N8-C9 158°; C7-N8-C9-C10 -46°; C6-C7-S15-C16 -40°; C6-C19-C20-F21 -42°; C1 on C2 equatorial; C3 on C2 axial; C7 on C6 axial; C20 on C19 equatorial    4.24

**CC1(C)CC[C@@H]([C@H](Nc2ccccc2)S(C)(=O)=O)[C@H](C(F)(F)F)C1**

conformer  shape                                                                                                                                                                             energy above the lowest (kcal/mol)
1          C5-C6-C7-N8 33°; C6-C7-N8-C9 69°; C7-N8-C9-C10 -140°; C6-C7-S15-C16 -166°; C6-C19-C20-F21 67°; C1 on C2 axial; C3 on C2 equatorial; C7 on C6 equatorial; C20 on C19 equatorial    0.00
2          C5-C6-C7-N8 57°; C6-C7-N8-C9 148°; C7-N8-C9-C10 136°; C6-C7-S15-C16 -156°; C6-C19-C20-F21 56°                                                                                     1.07
3          C5-C6-C7-N8 58°; C6-C7-N8-C9 163°; C7-N8-C9-C10 167°; C6-C7-S15-C16 105°; C6-C19-C20-F21 -48°; C1 on C2 equatorial; C3 on C2 axial; C7 on C6 equatorial; C20 on C19 equatorial    2.20
4          C5-C6-C7-N8 -160°; C6-C7-N8-C9 138°; C7-N8-C9-C10 -163°; C6-C7-S15-C16 131°; C6-C19-C20-F21 70°; C1 on C2 axial; C3 on C2 equatorial; C7 on C6 equatorial; C20 on C19 equatorial  2.81
5          C5-C6-C7-N8 61°; C6-C7-N8-C9 161°; C7-N8-C9-C10 139°; C6-C7-S15-C16 -158°; C6-C19-C20-F21 -167°                                                                                   4.19